**Electron affinities of radicals, calculated (isolated molecules, 298.15 K, ±1.9 kJ/mol)**

| radical | anion | electron affinity (kJ/mol) |
| --- | --- | --- |
| C=C=CC[CH]C#N | C=C=CC[CH-]C#N | 154.5 |
| C=C=CC[CH]C(=O)O | C=C=CC[CH-]C(=O)O | 183.2 |
| C=C=CCCC([O])=O | C=C=CCCC(=O)[O-] | 339.8 |
| C=C=CC[CH]C(C)=O | C=C=CC[CH-]C(C)=O | 185.1 |
| [CH2]C(=O)CCC=C=C | C=C=CCCC([CH2-])=O | 192.2 |